# Heats of reaction, computed (gas phase, 298.15 K, from a machine-learned potential, ±3 kJ/mol)

| reaction | type | ΔH (kJ/mol) |
| --- | --- | --- |
| CC(CCF)C(F)(F)F + methane (C) -> ethane (CC) + FCCCC(F)(F)F | exchange of groups with methane | 14.8 |
| CC(CCF)C(F)(F)F + chlorine (ClCl) -> CC(CC(F)Cl)C(F)(F)F + hydrogen chloride (Cl) | chlorination of a saturated carbon | -127.8 |
| CC(CCF)C1CC1 + methane (C) -> CCC(C)C1CC1 + fluoromethane (CF) | exchange of groups with methane | 28.5 |
| CC(CCF)C1CC1 + chlorine (ClCl) -> FCCC(CCl)C1CC1 + hydrogen chloride (Cl) | chlorination of a saturated carbon | -121.5 |